Calculated positions (Å), relaxed molecules. Atoms in the order of the SMILES, hydrogens last

| atom | x (Å) | y (Å) | z (Å) |
| --- | --- | --- | --- |
| N1 | 3.649 | 2.483 | -4.402 |
| C2 | 3.319 | 1.785 | -3.540 |
| C3 | 2.912 | 0.920 | -2.470 |
| C4 | 1.850 | 1.286 | -1.644 |
| C5 | 1.460 | 0.448 | -0.608 |
| C6 | 2.122 | -0.757 | -0.391 |
| C7 | 1.736 | -1.659 | 0.756 |
| O8 | 0.459 | -1.366 | 1.284 |
| C9 | -0.578 | -1.768 | 0.487 |
| C10 | -1.763 | -1.158 | 0.511 |
| C11 | -2.086 | 0.044 | 1.320 |
| C12 | -2.731 | 1.265 | 0.614 |
| C13 | -3.572 | 1.498 | 1.886 |
| C14 | -3.325 | 0.020 | 2.252 |
| C15 | 3.179 | -1.119 | -1.226 |
| C16 | 3.581 | -0.288 | -2.260 |
| H17 | 1.336 | 2.221 | -1.817 |
| H18 | 0.636 | 0.725 | 0.034 |
| H19 | 2.433 | -1.526 | 1.582 |
| H20 | 1.784 | -2.705 | 0.438 |
| H21 | -0.375 | -2.633 | -0.137 |
| H22 | -2.542 | -1.580 | -0.111 |
| H23 | -1.212 | 0.363 | 1.887 |
| H24 | -3.359 | 0.935 | -0.214 |
| H25 | -2.073 | 2.060 | 0.267 |
| H26 | -3.060 | 2.164 | 2.579 |
| H27 | -4.599 | 1.832 | 1.765 |
| H28 | -3.166 | -0.243 | 3.295 |
| H29 | -4.102 | -0.622 | 1.834 |
| H30 | 3.692 | -2.058 | -1.067 |
| H31 | 4.400 | -0.566 | -2.906 |

Bonds of each atom but hydrogen, with their lengths:
N1: C2 1.157
C2: N1 1.157, C3 1.435
C3: C2 1.435, C4 1.394, C16 1.397
C4: C3 1.394, C5 1.388, H17 1.081
C5: C4 1.388, C6 1.392, H18 1.081
C6: C5 1.392, C7 1.509, C15 1.395
C7: C6 1.509, O8 1.413, H19 1.089, H20 1.094
O8: C7 1.413, C9 1.368
C9: O8 1.368, C10 1.333, H21 1.086
C10: C9 1.333, C11 1.484, H22 1.083
C11: C10 1.484, C12 1.551, C14 1.551, H23 1.090
C12: C11 1.551, C13 1.543, H24 1.090, H25 1.089
C13: C12 1.543, C14 1.543, H26 1.089, H27 1.087
C14: C11 1.551, C13 1.543, H28 1.087, H29 1.091
C15: C6 1.395, C16 1.386, H30 1.082
C16: C3 1.397, C15 1.386, H31 1.080

Double bond: C9=C10
Triple bond: N1#C2
Aromatic bonds: C3:C4, C3:C16, C4:C5, C5:C6, C6:C15, C15:C16

SMILES: N#Cc1ccc(CO/C=C\C2CCC2)cc1

| atom | x (Å) | y (Å) | z (Å) |
| --- | --- | --- | --- |
| C1 | -4.156 | -3.124 | -0.690 |
| C2 | -3.259 | -2.322 | -0.778 |
| C3 | -2.184 | -1.390 | -0.829 |
| C4 | -1.215 | -1.140 | 0.165 |
| C5 | -0.392 | -0.153 | -0.350 |
| Si6 | 1.097 | 0.724 | 0.361 |
| C7 | 1.774 | 1.838 | -0.976 |
| C8 | 2.357 | -0.551 | 0.866 |
| C9 | 0.562 | 1.724 | 1.839 |
| N10 | -0.912 | 0.109 | -1.581 |
| N11 | -1.989 | -0.616 | -1.902 |
| H12 | -4.950 | -3.826 | -0.624 |
| H13 | -1.139 | -1.620 | 1.125 |
| H14 | 1.044 | 2.591 | -1.281 |
| H15 | 2.654 | 2.371 | -0.614 |
| H16 | 2.074 | 1.273 | -1.858 |
| H17 | 1.940 | -1.236 | 1.605 |
| H18 | 3.234 | -0.077 | 1.309 |
| H19 | 2.684 | -1.143 | 0.012 |
| H20 | 1.408 | 2.257 | 2.278 |
| H21 | 0.136 | 1.081 | 2.610 |
| H22 | -0.195 | 2.459 | 1.563 |
| H23 | -0.572 | 0.773 | -2.252 |

Bonds of each atom but hydrogen, with their lengths:
C1: C2 1.206, H12 1.062
C2: C1 1.206, C3 1.424
C3: C2 1.424, C4 1.410, N11 1.337
C4: C3 1.410, C5 1.384, H13 1.076
C5: C4 1.384, Si6 1.869, N10 1.362
Si6: C5 1.869, C7 1.867, C8 1.862, C9 1.863
C7: Si6 1.867, H14 1.092, H15 1.091, H16 1.090
C8: Si6 1.862, H17 1.091, H18 1.091, H19 1.089
C9: Si6 1.863, H20 1.092, H21 1.091, H22 1.091
N10: C5 1.362, N11 1.337, H23 1.003
N11: C3 1.337, N10 1.337

Triple bond: C1#C2
Aromatic bonds: C3:C4, C3:N11, C4:C5, C5:N10, N10:N11

SMILES: C#Cc1cc([Si](C)(C)C)[nH]n1